Computed enthalpies of isomers (gas phase, 298.15 K):

C9H13ClN6O3 (±1.2 kJ/mol):

| isomer | relative enthalpy (kJ/mol) |
| --- | --- |
| CCOc1nnc(O[C@H](Cl)[C@@H](CN)C(N)=O)n1C#N | 1 |
| CCOc1nnc(O[C@H](Cl)[C@H](CN)C(N)=O)n1C#N | 0 |

C10H10O3S2 (±3 kJ/mol):

| isomer | relative enthalpy (kJ/mol) |
| --- | --- |
| CSc1ccc2cc(S(C)(=O)=O)oc2c1 | 21 |
| C=C/C=C(/C(=O)S(C)(=O)=O)c1cccs1 | 112 |
| CSc1cc2ccc(S(C)(=O)=O)cc2o1 | 0 |

C13H18O (±1 kJ/mol):

| isomer | relative enthalpy (kJ/mol) |
| --- | --- |
| CC(C)(C)[C@H](c1ccccc1)[C@H]1CO1 | 0 |
| CC(C)(C)[C@H](c1ccccc1)[C@@H]1CO1 | 3 |